# Calculated heats of reaction (isolated molecules, 298.15 K, from a machine-learned potential, ±0.5 kcal/mol)

reaction	reaction enthalpy (kcal/mol)	ΔG (kcal/mol)
NCCNC[N+](=O)[O-] + 3 hydrogen ([H][H]) → NCCNCN + 2 water (O)	-101.2	-97.8